# Reaction enthalpies from bond strengths, calculated (gas phase, 298.15 K, bond dissociation enthalpies in kcal/mol, machine-learned potential, ±0.5 kcal/mol)

Nc1cocc1N + hydrogen chloride (Cl) -> NCl + Nc1ccoc1; broken N-C in Nc1cocc1N 108.0, Cl-H in hydrogen chloride (Cl) 103.0; formed N-Cl in NCl 61.3, C-H in Nc1ccoc1 120.1; ΔH 211.0 - 181.4 = 29.6 kcal/mol